Calculated forces (±0.014 nN), one bond to hydrogen stretched or pressed. Atoms in the order of the SMILES, hydrogens last

molecule	bond	relaxed length (pm)	length (pm)	force on H, away from its neighbour (nN)	energy above the relaxed shape (zJ)
CC(C)(C)[C@@H]1CC[C@H](CCO)C1	C1–H14	109.2	141.9	-7.070	157
C=CCOCOCN	C3–H12	108.9	119.8	-4.206	25